Conformers, calculated (isolated molecules, atoms numbered as in the SMILES, hydrogens last, from a machine-learned potential, ±0.004 eV)

C(=C/c1cccc(C2CC2)c1)/Oc1ccccc1:

conformer	shape	relative energy (eV)
1	C1-C2-C3-C4 174°; C6-C7-C8-C9 145°; C2-C1-O12-C13 -154°; C1-O12-C13-C14 30°	0.000
2	C1-C2-C3-C4 -8°; C6-C7-C8-C9 142°; C2-C1-O12-C13 -151°; C1-O12-C13-C14 -153°	0.023
3	C1-C2-C3-C4 174°; C6-C7-C8-C9 -150°; C2-C1-O12-C13 -152°; C1-O12-C13-C14 31°	0.051
4	C1-C2-C3-C4 0°; C6-C7-C8-C9 -50°; C2-C1-O12-C13 -160°; C1-O12-C13-C14 33°	0.060
5	C1-C2-C3-C4 -178°; C6-C7-C8-C9 -100°; C2-C1-O12-C13 -161°; C1-O12-C13-C14 -154°	0.065

C(=C\c1cccc(C2CC2)c1)/Oc1ccccc1:

conformer	shape	relative energy (eV)
1	C1-C2-C3-C4 -155°; C6-C7-C8-C9 37°; C2-C1-O12-C13 -148°; C1-O12-C13-C14 27°	0.000
2	C1-C2-C3-C4 22°; C6-C7-C8-C9 38°; C2-C1-O12-C13 -149°; C1-O12-C13-C14 27°	0.000
3	C1-C2-C3-C4 -18°; C6-C7-C8-C9 -37°; C2-C1-O12-C13 -154°; C1-O12-C13-C14 -154°	0.011
4	C1-C2-C3-C4 19°; C6-C7-C8-C9 -118°; C2-C1-O12-C13 -150°; C1-O12-C13-C14 28°	0.042
5	C1-C2-C3-C4 -160°; C6-C7-C8-C9 -122°; C2-C1-O12-C13 4°; C1-O12-C13-C14 -100°	0.076

O=C(N[C@H]1C[C@H]2CCCC[C@H]2CS1)[C@@H]1C[C@H]2CCC[C@@H]2O1:

conformer	shape	relative energy (eV)
1	O1-C2-N3-C4 -6°; C2-N3-C4-C5 125°; O1-C2-C14-C15 -62°; N3 on C4 equatorial; C7 on C6 equatorial; C10 on C11 axial; C5 on C6 axial; C12 on C11 equatorial; hydrogen bond N3-H···O21 2.08 Å	0.000
2	O1-C2-N3-C4 0°; C2-N3-C4-C5 95°; O1-C2-C14-C15 -60°	0.186
3	O1-C2-N3-C4 -5°; C2-N3-C4-C5 110°; O1-C2-C14-C15 -60°	0.187
4	O1-C2-N3-C4 174°; C2-N3-C4-C5 130°; O1-C2-C14-C15 -7°; N3 on C4 equatorial; C7 on C6 equatorial; C10 on C11 axial; C5 on C6 axial; C12 on C11 equatorial	0.275

O=C(N[C@H]1C[C@H]2CCCC[C@@H]2CS1)[C@H]1C[C@@H]2CCC[C@@H]2O1:

conformer	shape	relative energy (eV)
1	O1-C2-N3-C4 -4°; C2-N3-C4-C5 121°; O1-C2-C14-C15 70°; N3 on C4 equatorial; C7 on C6 equatorial; C10 on C11 equatorial; C5 on C6 equatorial; C12 on C11 equatorial	0.000
2	O1-C2-N3-C4 -8°; C2-N3-C4-C5 135°; O1-C2-C14-C15 43°; N3 on C4 equatorial; C7 on C6 equatorial; C10 on C11 equatorial; C5 on C6 equatorial; C12 on C11 equatorial	0.018
3	O1-C2-N3-C4 -7°; C2-N3-C4-C5 135°; O1-C2-C14-C15 47°; N3 on C4 equatorial; C7 on C6 equatorial; C10 on C11 equatorial; C5 on C6 equatorial; C12 on C11 equatorial	0.019
4	O1-C2-N3-C4 6°; C2-N3-C4-C5 -51°; O1-C2-C14-C15 74°; N3 on C4 equatorial; C7 on C6 equatorial; C10 on C11 equatorial; C5 on C6 equatorial; C12 on C11 equatorial; hydrogen bond N3-H···O21 2.07 Å	0.136
5	O1-C2-N3-C4 -1°; C2-N3-C4-C5 74°; O1-C2-C14-C15 65°	0.234